# Computed effects of one substituent (isolated molecules, 298.15 K, from a machine-learned potential, ±2 kJ/mol)

## Bond dissociation enthalpy

substituent: molecule | product | bond dissociation enthalpy (kJ/mol)
- carbamoyl: NC(=O)c1ccc(O)s1 | NC(=O)c1[c]cc(O)s1 + [H] | 477.6
- tert-butyl: CC(C)(C)c1ccc(O)s1 | CC(C)(C)c1[c]cc(O)s1 + [H] | 478.4
- phenyl: Oc1ccc(-c2ccccc2)s1 | Oc1c[c]c(-c2ccccc2)s1 + [H] | 479.7
- isopropyl: CC(C)c1ccc(O)s1 | CC(C)c1[c]cc(O)s1 + [H] | 480.6
- acetyl: CC(=O)c1ccc(O)s1 | CC(=O)c1[c]cc(O)s1 + [H] | 480.7
- ethyl: CCc1ccc(O)s1 | CCc1[c]cc(O)s1 + [H] | 480.8
- aminomethyl: NCc1ccc(O)s1 | NCc1[c]cc(O)s1 + [H] | 480.8
- methyl: Cc1ccc(O)s1 | Cc1[c]cc(O)s1 + [H] | 480.9
- benzyl: Oc1ccc(Cc2ccccc2)s1 | Oc1c[c]c(Cc2ccccc2)s1 + [H] | 481.0
- cyclopropyl: Oc1ccc(C2CC2)s1 | Oc1c[c]c(C2CC2)s1 + [H] | 481.3
- H: 2-hydroxythiophene (Oc1cccs1) | Oc1c[c]cs1 + [H] | 481.4
- hydroxymethyl: OCc1ccc(O)s1 | OCc1[c]cc(O)s1 + [H] | 481.5
- vinyl: C=Cc1ccc(O)s1 | C=Cc1[c]cc(O)s1 + [H] | 482.4
- dimethylamino: CN(C)c1ccc(O)s1 | CN(C)c1[c]cc(O)s1 + [H] | 482.5
- amino: Nc1ccc(O)s1 | Nc1[c]cc(O)s1 + [H] | 483.2
- methylthio: CSc1ccc(O)s1 | CSc1[c]cc(O)s1 + [H] | 484.0
- formyl: O=Cc1ccc(O)s1 | O=Cc1[c]cc(O)s1 + [H] | 484.2
- acetamido: CC(=O)Nc1ccc(O)s1 | CC(=O)Nc1[c]cc(O)s1 + [H] | 484.6
- mercapto: Oc1ccc(S)s1 | Oc1c[c]c(S)s1 + [H] | 484.7
- acetoxy: CC(=O)Oc1ccc(O)s1 | CC(=O)Oc1[c]cc(O)s1 + [H] | 485.1
- methoxy: COc1ccc(O)s1 | COc1[c]cc(O)s1 + [H] | 485.6
- hydroxy: Oc1ccc(O)s1 | Oc1[c]cc(O)s1 + [H] | 486.0
- ethynyl: C#Cc1ccc(O)s1 | C#Cc1[c]cc(O)s1 + [H] | 486.0
- carboxy: O=C(O)c1ccc(O)s1 | O=C(O)c1[c]cc(O)s1 + [H] | 487.2
- bromo: Oc1ccc(Br)s1 | Oc1c[c]c(Br)s1 + [H] | 487.3
- methoxycarbonyl: COC(=O)c1ccc(O)s1 | COC(=O)c1[c]cc(O)s1 + [H] | 487.4
- trifluoromethyl: Oc1ccc(C(F)(F)F)s1 | Oc1c[c]c(C(F)(F)F)s1 + [H] | 488.3
- cyano: N#Cc1ccc(O)s1 | N#Cc1[c]cc(O)s1 + [H] | 488.5
- chloro: Oc1ccc(Cl)s1 | Oc1c[c]c(Cl)s1 + [H] | 488.6
- methylsulfonyl: CS(=O)(=O)c1ccc(O)s1 | CS(=O)(=O)c1[c]cc(O)s1 + [H] | 489.7
- fluoro: Oc1ccc(F)s1 | Oc1c[c]c(F)s1 + [H] | 491.8
- nitro: O=[N+]([O-])c1ccc(O)s1 | O=[N+]([O-])c1[c]cc(O)s1 + [H] | 494.6

- H: C#CC1CNCCO1 | C#CC1CNC[CH]O1 + [H] | 404.3
- mercapto: C#CC1CN(S)CCO1 | C#CC1CN(S)C[CH]O1 + [H] | 406.0
- dimethylamino: C#CC1CN(N(C)C)CCO1 | C#CC1CN(N(C)C)C[CH]O1 + [H] | 406.4
- ethyl: C#CC1CN(CC)CCO1 | C#CC1CN(CC)C[CH]O1 + [H] | 407.1
- amino: C#CC1CN(N)CCO1 | C#CC1CN(N)C[CH]O1 + [H] | 407.2
- hydroxy: C#CC1CN(O)CCO1 | C#CC1CN(O)C[CH]O1 + [H] | 407.4
- vinyl: C#CC1CN(C=C)CCO1 | C#CC1CN(C=C)C[CH]O1 + [H] | 407.5
- methyl: C#CC1CN(C)CCO1 | C#CC1CN(C)C[CH]O1 + [H] | 407.7
- cyclopropyl: C#CC1CN(C2CC2)CCO1 | C#CC1CN(C2CC2)C[CH]O1 + [H] | 407.7
- methoxy: C#CC1CN(OC)CCO1 | C#CC1CN(OC)C[CH]O1 + [H] | 407.8
- hydroxymethyl: C#CC1CN(CO)CCO1 | C#CC1CN(CO)C[CH]O1 + [H] | 407.9
- acetamido: C#CC1CN(NC(C)=O)CCO1 | C#CC1CN(NC(C)=O)C[CH]O1 + [H] | 407.9
- fluoro: C#CC1CN(F)CCO1 | C#CC1CN(F)C[CH]O1 + [H] | 407.9
- carbamoyl: C#CC1CN(C(N)=O)CCO1 | C#CC1CN(C(N)=O)C[CH]O1 + [H] | 408.1
- phenyl: C#CC1CN(c2ccccc2)CCO1 | C#CC1CN(c2ccccc2)C[CH]O1 + [H] | 408.1
- isopropyl: C#CC1CN(C(C)C)CCO1 | C#CC1CN(C(C)C)C[CH]O1 + [H] | 408.2
- acetyl: C#CC1CN(C(C)=O)CCO1 | C#CC1CN(C(C)=O)C[CH]O1 + [H] | 408.3
- bromo: C#CC1CN(Br)CCO1 | C#CC1CN(Br)C[CH]O1 + [H] | 408.3
- ethynyl: C#CC1CN(C#C)CCO1 | C#CC1CN(C#C)C[CH]O1 + [H] | 408.9
- methylthio: C#CC1CN(SC)CCO1 | C#CC1CN(SC)C[CH]O1 + [H] | 409.0
- acetoxy: C#CC1CN(OC(C)=O)CCO1 | C#CC1CN(OC(C)=O)C[CH]O1 + [H] | 409.3
- nitro: C#CC1CN([N+](=O)[O-])CCO1 | C#CC1CN([N+](=O)[O-])C[CH]O1 + [H] | 409.4
- carboxy: C#CC1CN(C(=O)O)CCO1 | C#CC1CN(C(=O)O)C[CH]O1 + [H] | 409.4
- methoxycarbonyl: C#CC1CN(C(=O)OC)CCO1 | C#CC1CN(C(=O)OC)C[CH]O1 + [H] | 409.5
- cyano: C#CC1CN(C#N)CCO1 | C#CC1CN(C#N)C[CH]O1 + [H] | 409.9
- benzyl: C#CC1CN(Cc2ccccc2)CCO1 | C#CC1CN(Cc2ccccc2)C[CH]O1 + [H] | 410.7
- methylsulfonyl: C#CC1CN(S(C)(=O)=O)CCO1 | C#CC1CN(S(C)(=O)=O)C[CH]O1 + [H] | 410.9
- chloro: C#CC1CN(Cl)CCO1 | C#CC1CN(Cl)C[CH]O1 + [H] | 411.3
- formyl: C#CC1CN(C=O)CCO1 | C#CC1CN(C=O)C[CH]O1 + [H] | 411.5
- aminomethyl: C#CC1CN(CN)CCO1 | C#CC1CN(CN)C[CH]O1 + [H] | 411.6
- tert-butyl: C#CC1CN(C(C)(C)C)CCO1 | C#CC1CN(C(C)(C)C)C[CH]O1 + [H] | 412.2
- trifluoromethyl: C#CC1CN(C(F)(F)F)CCO1 | C#CC1CN(C(F)(F)F)C[CH]O1 + [H] | 413.8

## Proton affinity

substituent: molecule | product | proton affinity (kJ/mol)
- cyano: CC(C)C1CCN(C#N)CC1 | CC(C)C1CC[NH+](C#N)CC1 | 826.0
- nitro: CC(C)C1CCN([N+](=O)[O-])CC1 | CC(C)C1CC[NH+]([N+](=O)[O-])CC1 | 844.7
- trifluoromethyl: CC(C)C1CCN(C(F)(F)F)CC1 | CC(C)C1CC[NH+](C(F)(F)F)CC1 | 876.5
- fluoro: CC(C)C1CCN(F)CC1 | CC(C)C1CC[NH+](F)CC1 | 892.8
- ethynyl: C#CN1CCC(C(C)C)CC1 | C#C[NH+]1CCC(C(C)C)CC1 | 898.3
- chloro: CC(C)C1CCN(Cl)CC1 | CC(C)C1CC[NH+](Cl)CC1 | 903.2
- bromo: CC(C)C1CCN(Br)CC1 | CC(C)C1CC[NH+](Br)CC1 | 915.1
- mercapto: CC(C)C1CCN(S)CC1 | CC(C)C1CC[NH+](S)CC1 | 916.6
- hydroxy: CC(C)C1CCN(O)CC1 | CC(C)C1CC[NH+](O)CC1 | 925.1
- methylthio: CSN1CCC(C(C)C)CC1 | CS[NH+]1CCC(C(C)C)CC1 | 939.2
- vinyl: C=CN1CCC(C(C)C)CC1 | C=C[NH+]1CCC(C(C)C)CC1 | 939.2
- acetamido: CC(=O)NN1CCC(C(C)C)CC1 | CC(=O)N[NH+]1CCC(C(C)C)CC1 | 952.1
- methoxy: CON1CCC(C(C)C)CC1 | CO[NH+]1CCC(C(C)C)CC1 | 953.7
- acetoxy: CC(=O)ON1CCC(C(C)C)CC1 | CC(=O)O[NH+]1CCC(C(C)C)CC1 | 953.9
- amino: CC(C)C1CCN(N)CC1 | CC(C)C1CC[NH+](N)CC1 | 955.0
- H: CC(C)C1CCNCC1 | CC(C)C1CC[NH2+]CC1 | 959.7
- hydroxymethyl: CC(C)C1CCN(CO)CC1 | CC(C)C1CC[NH+](CO)CC1 | 963.5
- phenyl: CC(C)C1CCN(c2ccccc2)CC1 | CC(C)C1CC[NH+](c2ccccc2)CC1 | 969.9
- dimethylamino: CC(C)C1CCN(N(C)C)CC1 | CC(C)C1CC[NH+](N(C)C)CC1 | 971.9
- cyclopropyl: CC(C)C1CCN(C2CC2)CC1 | CC(C)C1CC[NH+](C2CC2)CC1 | 974.7
- methyl: CC(C)C1CCN(C)CC1 | CC(C)C1CC[NH+](C)CC1 | 975.5
- ethyl: CCN1CCC(C(C)C)CC1 | CC[NH+]1CCC(C(C)C)CC1 | 985.0
- aminomethyl: CC(C)C1CCN(CN)CC1 | CC(C)C1CC[NH+](CN)CC1 | 989.9
- benzyl: CC(C)C1CCN(Cc2ccccc2)CC1 | CC(C)C1CC[NH+](Cc2ccccc2)CC1 | 990.1
- isopropyl: CC(C)C1CCN(C(C)C)CC1 | CC(C)C1CC[NH+](C(C)C)CC1 | 994.3
- tert-butyl: CC(C)C1CCN(C(C)(C)C)CC1 | CC(C)C1CC[NH+](C(C)(C)C)CC1 | 1001.4